**Effects of one substituent (computed, gas phase, 298.15 K, ±2 kJ/mol)**

**Bond dissociation enthalpy**

| substituent | molecule | product | bond dissociation enthalpy (kJ/mol) |
| --- | --- | --- | --- |
| tert-butyl | CCc1cccc(NCC(C)(C)C)c1 | CCc1c[c]ccc1 + CC(C)(C)C[NH] | 415 |
| methylthio | CCc1cccc(NCSC)c1 | CCc1c[c]ccc1 + CSC[NH] | 417 |
| H | CCc1cccc(NC)c1 | CCc1c[c]ccc1 + C[NH] | 419 |
| carboxy | CCc1cccc(NCC(=O)O)c1 | CCc1c[c]ccc1 + [NH]CC(=O)O | 421 |
| trifluoromethyl | CCc1cccc(NCC(F)(F)F)c1 | CCc1c[c]ccc1 + [NH]CC(F)(F)F | 421 |
| aminomethyl | CCc1cccc(NCCN)c1 | CCc1c[c]ccc1 + [NH]CCN | 422 |
| hydroxy | CCc1cccc(NCO)c1 | CCc1c[c]ccc1 + [NH]CO | 423 |
| formyl | CCc1cccc(NCC=O)c1 | CCc1c[c]ccc1 + [NH]CC=O | 423 |
| phenyl | CCc1cccc(NCc2ccccc2)c1 | CCc1c[c]ccc1 + [NH]Cc1ccccc1 | 424 |
| fluoro | CCc1cccc(NCF)c1 | CCc1c[c]ccc1 + [NH]CF | 426 |
| bromo | CCc1cccc(NCBr)c1 | CCc1c[c]ccc1 + [NH]CBr | 434 |
| acetoxy | CCc1cccc(NCOC(C)=O)c1 | CCc1c[c]ccc1 + CC(=O)OC[NH] | 436 |

| substituent | molecule | product | bond dissociation enthalpy (kJ/mol) |
| --- | --- | --- | --- |
| nitro | N#CCC(O)C(=O)C[N+](=O)[O-] | N#CC[CH]C(=O)C[N+](=O)[O-] + [OH] | 370 |
| difluoromethyl | N#CCC(O)C(=O)CC(F)F | N#CC[CH]C(=O)CC(F)F + [OH] | 371 |
| H | CC(=O)C(O)CC#N | CC(=O)[CH]CC#N + [OH] | 376 |
| 4-chlorophenyl | N#CCC(O)C(=O)Cc1ccc(Cl)cc1 | N#CC[CH]C(=O)Cc1ccc(Cl)cc1 + [OH] | 378 |
| allyl | C=CCCC(=O)C(O)CC#N | C=CCCC(=O)[CH]CC#N + [OH] | 378 |
| 4-methoxyphenyl | COc1ccc(CC(=O)C(O)CC#N)cc1 | COc1ccc(CC(=O)[CH]CC#N)cc1 + [OH] | 378 |
| methoxycarbonyl | COC(=O)CC(=O)C(O)CC#N | COC(=O)CC(=O)[CH]CC#N + [OH] | 380 |

**Proton affinity**

| substituent | molecule | product | proton affinity (kJ/mol) |
| --- | --- | --- | --- |
| trifluoromethyl | C=Cc1ncccc1C(F)(F)F | C=Cc1[nH+]cccc1C(F)(F)F | 910 |
| chloro | C=Cc1ncccc1Cl | C=Cc1[nH+]cccc1Cl | 923 |
| ethynyl | C#Cc1cccnc1C=C | C#Cc1ccc[nH+]c1C=C | 936 |
| carbamoyl | C=Cc1ncccc1C(N)=O | C=Cc1[nH+]cccc1C(N)=O | 936 |
| mercapto | C=Cc1ncccc1S | C=Cc1[nH+]cccc1S | 943 |
| hydroxy | C=Cc1ncccc1O | C=Cc1[nH+]cccc1O | 945 |
| vinyl | C=Cc1cccnc1C=C | C=Cc1ccc[nH+]c1C=C | 954 |
| methyl | C=Cc1ncccc1C | C=Cc1[nH+]cccc1C | 956 |
| ethyl | C=Cc1ncccc1CC | C=Cc1[nH+]cccc1CC | 959 |
| cyclopropyl | C=Cc1ncccc1C1CC1 | C=Cc1[nH+]cccc1C1CC1 | 961 |
| isopropyl | C=Cc1ncccc1C(C)C | C=Cc1[nH+]cccc1C(C)C | 964 |
| tert-butyl | C=Cc1ncccc1C(C)(C)C | C=Cc1[nH+]cccc1C(C)(C)C | 969 |